Reaction enthalpies from bond strengths (calculated, isolated molecules, 298.15 K, bond dissociation enthalpies in kcal/mol, from a machine-learned potential, ±0.5 kcal/mol)

CCC(O)CC(=O)O + ClCl -> O=C(O)CC(O)Cl + CCCl
Broken: C-C in CCC(O)CC(=O)O 86.5, Cl-Cl in ClCl 57.8
Formed: C-Cl in O=C(O)CC(O)Cl 83.0, C-Cl in CCCl 84.7
ΔH = 144.3 - 167.7 = -23.4 kcal/mol

CCC(O)CC(N)=O + F -> CCC(O)CF + NC=O
Broken: C-C in CCC(O)CC(N)=O 91.0, F-H in F 136.3
Formed: C-F in CCC(O)CF 114.2, C-H in NC=O 93.8
ΔH = 227.3 - 208.0 = 19.3 kcal/mol

CCC(O)CC1CC1 + Cl -> CCC(O)CCl + C1CC1
Broken: C-C in CCC(O)CC1CC1 99.6, Cl-H in Cl 103.0
Formed: C-Cl in CCC(O)CCl 86.6, C-H in C1CC1 108.7
ΔH = 202.6 - 195.3 = 7.3 kcal/mol

CCC(O)COC + CCl -> C + COCC(O)C(C)Cl
Broken: H-C in CCC(O)COC 100.4, C-Cl in CCl 83.6
Formed: H-C in C 104.7, C-Cl in COCC(O)C(C)Cl 86.2
ΔH = 184.0 - 190.9 = -6.9 kcal/mol